Proton affinities, computed (isolated molecules, 298.15 K, machine-learned potential, ±2 kJ/mol)

C=C(Cl)COC=COc1ccccc1:

ion formed: atom, proton affinity (kJ/mol)
C=C(Cl)COC=C[OH+]c1ccccc1: O, 820
C=C(Cl)C[OH+]C=COc1ccccc1: O, 815

C=C(Cl)COC=Cc1ccc(C#N)cc1:

C=C(Cl)COC=Cc1ccc(C#[NH+])cc1: N, 840
C=C(Cl)C[OH+]C=Cc1ccc(C#N)cc1: O, 772

C=C(Cl)COC=Cc1ccc(C)cc1:

C=C(Cl)C[OH+]C=Cc1ccc(C)cc1: O, 799

C=C(F)COC=CCC(C)=O:

C=C(F)COC=CCC(C)=[OH+]: O, 889

C=C(F)COC=COC:

C=C(F)C[OH+]C=COC: O, 818
C=C(F)COC=C[OH+]C: O, 818

C=C(N)COC=CO:

C=C([NH3+])COC=CO: N, 903